Enthalpies of isomers of C15H14F3N3OS, calculated (isolated molecules, 298.15 K, from a machine-learned potential, ±1 kcal/mol):

isomer: ΔH relative to the lowest isomer listed (kcal/mol)
O[C@](c1cnc2nc[nH]c2c1C#CS)(C1CCCC1)C(F)(F)F: 48.2
O=C(Nc1ccccn1)[C@H](c1ccns1)C1(C(F)(F)F)CCC1: 19.2
O=C(Nc1nsc(C(F)(F)F)n1)[C@H]1CCCCc2ccccc21: 0.0